Computed conformers (gas phase, atoms numbered as in the SMILES, hydrogens last, ±0.1 kcal/mol):

CS[C@H]1C[C@H](Br)CCC1=O:

{"conformer": "1", "shape": "C1-S2-C3-C4 171°", "energy_above_the_lowest_kcal_per_mol": 0.00}
{"conformer": "2", "shape": "C1-S2-C3-C4 -63°", "energy_above_the_lowest_kcal_per_mol": 0.54}
{"conformer": "3", "shape": "C1-S2-C3-C4 70°", "energy_above_the_lowest_kcal_per_mol": 0.67}
{"conformer": "4", "shape": "C1-S2-C3-C4 171°", "energy_above_the_lowest_kcal_per_mol": 1.91}
{"conformer": "5", "shape": "C1-S2-C3-C4 166°", "energy_above_the_lowest_kcal_per_mol": 4.44}

CC(=O)COCCl:

{"conformer": "1", "shape": "C1-C2-C4-O5 -175°; C2-C4-O5-C6 -73°; C4-O5-C6-Cl7 -71°", "energy_above_the_lowest_kcal_per_mol": 0.00}
{"conformer": "2", "shape": "C1-C2-C4-O5 17°; C2-C4-O5-C6 177°; C4-O5-C6-Cl7 71°", "energy_above_the_lowest_kcal_per_mol": 0.11}
{"conformer": "3", "shape": "C1-C2-C4-O5 18°; C2-C4-O5-C6 -176°; C4-O5-C6-Cl7 72°", "energy_above_the_lowest_kcal_per_mol": 0.12}
{"conformer": "4", "shape": "C1-C2-C4-O5 -23°; C2-C4-O5-C6 -81°; C4-O5-C6-Cl7 -74°", "energy_above_the_lowest_kcal_per_mol": 1.29}
{"conformer": "5", "shape": "C1-C2-C4-O5 -175°; C2-C4-O5-C6 -171°; C4-O5-C6-Cl7 -69°", "energy_above_the_lowest_kcal_per_mol": 2.12}

COC(=O)c1cc(C#N)ncc1SC:

{"conformer": "1", "shape": "C1-O2-C3-O4 0°; O2-C3-C5-C6 -43°; C11-C12-S13-C14 -100°", "energy_above_the_lowest_kcal_per_mol": 0.00}
{"conformer": "2", "shape": "C1-O2-C3-O4 -1°; O2-C3-C5-C6 -31°; C11-C12-S13-C14 141°", "energy_above_the_lowest_kcal_per_mol": 0.46}
{"conformer": "3", "shape": "C1-O2-C3-O4 176°; O2-C3-C5-C6 -93°; C11-C12-S13-C14 -105°", "energy_above_the_lowest_kcal_per_mol": 6.24}

CC(C)(C)c1cccc(CCc2nnno2)c1:

{"conformer": "1", "shape": "C1-C2-C5-C6 1°; C8-C9-C10-C11 -83°; C9-C10-C11-C12 -58°; C10-C11-C12-N13 119°", "energy_above_the_lowest_kcal_per_mol": 0.00}
{"conformer": "2", "shape": "C1-C2-C5-C6 -60°; C8-C9-C10-C11 -96°; C9-C10-C11-C12 59°; C10-C11-C12-N13 -121°", "energy_above_the_lowest_kcal_per_mol": 0.75}
{"conformer": "3", "shape": "C1-C2-C5-C6 178°; C8-C9-C10-C11 -106°; C9-C10-C11-C12 56°; C10-C11-C12-N13 -122°", "energy_above_the_lowest_kcal_per_mol": 0.79}
{"conformer": "4", "shape": "C1-C2-C5-C6 -2°; C8-C9-C10-C11 -99°; C9-C10-C11-C12 58°; C10-C11-C12-N13 -122°", "energy_above_the_lowest_kcal_per_mol": 0.80}
{"conformer": "5", "shape": "C1-C2-C5-C6 1°; C8-C9-C10-C11 -86°; C9-C10-C11-C12 -179°; C10-C11-C12-N13 4°", "energy_above_the_lowest_kcal_per_mol": 1.24}